**Electron affinities of radicals (calculated, isolated molecules, 298.15 K, machine-learned potential, ±2 kJ/mol)**

radical	anion	electron affinity (kJ/mol)
COC(=O)[C]1C=CCC=C1	COC(=O)[C-]1C=CCC=C1	146
O=C([CH]CO)OCCc1ccccc1	O=C([CH-]CO)OCCc1ccccc1	207
[O]CCC(=O)OCCc1ccccc1	O=C(CC[O-])OCCc1ccccc1	208
[NH]c1cc([N+](=O)[O-])n[nH]1	[NH-]c1cc([N+](=O)[O-])n[nH]1	237
NC1=CC([N+](=O)[O-])=N[N]1	Nc1cc([N+](=O)[O-])n[n-]1	312